Calculated electron affinities of radicals (isolated molecules, 298.15 K, ±2 kJ/mol)

{"radical": "CC#CC(F)Cc1ccc([NH])cc1", "anion": "CC#CC(F)Cc1ccc([NH-])cc1", "electron_affinity_kj_per_mol": 170}
{"radical": "[CH2]C(=O)C(C)F", "anion": "[CH2-]C(=O)C(C)F", "electron_affinity_kj_per_mol": 199}
{"radical": "C[C](F)C(C)=O", "anion": "CC(=O)[C-](C)F", "electron_affinity_kj_per_mol": 143}
{"radical": "[CH2]C(=O)C(F)Cc1ccncc1", "anion": "[CH2-]C(=O)C(F)Cc1ccncc1", "electron_affinity_kj_per_mol": 232}
{"radical": "CC(=O)[C](F)Cc1ccncc1", "anion": "CC(=O)[C-](F)Cc1ccncc1", "electron_affinity_kj_per_mol": 192}
{"radical": "[CH2]C(=O)CC(C)F", "anion": "[CH2-]C(=O)CC(C)F", "electron_affinity_kj_per_mol": 205}
{"radical": "CC(=O)[CH]C(C)F", "anion": "CC(=O)[CH-]C(C)F", "electron_affinity_kj_per_mol": 206}
{"radical": "[CH2]C(=O)CC(F)C1CC1", "anion": "[CH2-]C(=O)CC(F)C1CC1", "electron_affinity_kj_per_mol": 208}
{"radical": "CC(=O)[CH]C(F)C1CC1", "anion": "CC(=O)[CH-]C(F)C1CC1", "electron_affinity_kj_per_mol": 210}
{"radical": "[CH2]C(=O)CC(F)CC(=O)O", "anion": "[CH2-]C(=O)CC(F)CC(=O)O", "electron_affinity_kj_per_mol": 294}
{"radical": "CC(=O)[CH]C(F)CC(=O)O", "anion": "CC(=O)[CH-]C(F)CC(=O)O", "electron_affinity_kj_per_mol": 299}
{"radical": "CC(=O)CC(F)[CH]C(=O)O", "anion": "CC(=O)CC(F)[CH-]C(=O)O", "electron_affinity_kj_per_mol": 237}
{"radical": "CC(=O)CC(F)CC([O])=O", "anion": "CC(=O)CC(F)CC(=O)[O-]", "electron_affinity_kj_per_mol": 378}
{"radical": "[CH2]C(=O)CC(F)CC(F)F", "anion": "[CH2-]C(=O)CC(F)CC(F)F", "electron_affinity_kj_per_mol": 226}
{"radical": "CC(=O)[CH]C(F)CC(F)F", "anion": "CC(=O)[CH-]C(F)CC(F)F", "electron_affinity_kj_per_mol": 239}
{"radical": "[CH2]C(=O)CC(F)CCl", "anion": "[CH2-]C(=O)CC(F)CCl", "electron_affinity_kj_per_mol": 226}
{"radical": "CC(=O)[CH]C(F)CCl", "anion": "CC(=O)[CH-]C(F)CCl", "electron_affinity_kj_per_mol": 235}
{"radical": "[CH2]C(=O)NC(F)CB(O)O", "anion": "[CH2-]C(=O)NC(F)CB(O)O", "electron_affinity_kj_per_mol": 210}
{"radical": "CC(=O)[N]C(F)CB(O)O", "anion": "CC(=O)[N-]C(F)CB(O)O", "electron_affinity_kj_per_mol": 355}
{"radical": "CC(=O)NC(F)CB([O])O", "anion": "CC(=O)NC(F)CB([O-])O", "electron_affinity_kj_per_mol": 357}